Conformers of COC(=O)NC(=O)[C@@H]1C[C@@H](F)C[C@H](CN)C1 (calculated, gas phase, atoms numbered as in the SMILES, hydrogens last, from a machine-learned potential, ±0.004 eV):

conformer	shape	relative energy (eV)
1	C1-O2-C3-O4 0°; O2-C3-N5-C6 -177°; C3-N5-C6-O7 177°; N5-C6-C8-C9 -79°; C12-C13-C14-N15 -63°; C6 on C8 equatorial; F11 on C10 axial; C14 on C13 equatorial	0.000
2	C1-O2-C3-O4 -1°; O2-C3-N5-C6 -177°; C3-N5-C6-O7 177°; N5-C6-C8-C9 -79°; C12-C13-C14-N15 -59°; C6 on C8 equatorial; F11 on C10 axial; C14 on C13 equatorial	0.037
3	C1-O2-C3-O4 -1°; O2-C3-N5-C6 177°; C3-N5-C6-O7 3°; N5-C6-C8-C9 -155°; C12-C13-C14-N15 62°; C6 on C8 equatorial; F11 on C10 axial; C14 on C13 equatorial	0.151
4	C1-O2-C3-O4 -1°; O2-C3-N5-C6 -179°; C3-N5-C6-O7 -4°; N5-C6-C8-C9 -89°; C12-C13-C14-N15 62°; C6 on C8 equatorial; F11 on C10 axial; C14 on C13 equatorial	0.171
5	C1-O2-C3-O4 0°; O2-C3-N5-C6 -179°; C3-N5-C6-O7 -3°; N5-C6-C8-C9 -85°; C12-C13-C14-N15 62°; C6 on C8 equatorial; F11 on C10 axial; C14 on C13 equatorial	0.173